**Isomers, computed (gas phase, 298.15 K)**

C19H28N2OS (±0.3 kcal/mol)

isomer                                             ΔH relative to the lowest isomer listed (kcal/mol)
C/C=C\[C@@H]1CCC[C@@H](N(C)c2cc(SC)ccc2NC(C)=O)C1  0.0
C/C=C\[C@@H]1CCC[C@H](N(C)c2cc(SC)ccc2NC(C)=O)C1   0.1
C/C=C/[C@@H]1CCC[C@H](N(C)c2cc(SC)ccc2NC(C)=O)C1   1.7
C/C=C/[C@@H]1CCC[C@@H](N(C)c2cc(SC)ccc2NC(C)=O)C1  2.5

C18H21N3O3 (±1 kcal/mol)

isomer                                                   ΔH relative to the lowest isomer listed (kcal/mol)
COc1nc2c3c(c(C#N)cc2[nH]1)CC[C@@]3(O)CC[C@H]1CCOC1       0.0
CNCOC(=O)c1cc(CC(=O)c2ccccc2)cnc1N(C)C                   5.8
COC(=O)[C@@H](O)[C@@H](/N=C/c1ccccc1)c1cc(N(C)C)ccn1     12.8
N#C[C@@]12CNCC[C@@H]1CC[C@@H]2C(=O)Cc1ccc(O/C=N/O)cc1    45.6
COC(=O)[C@@H]1CNC[C@H]1[C@@H](C=O)N[C@H]1CN1C#Cc1ccccc1  80.1